**Calculated isomers (isolated molecules, 298.15 K)**

C12H23NO (±1 kJ/mol)

| isomer | relative enthalpy (kJ/mol) |
| --- | --- |
| C[C@H]1COC[C@@H]2CCCC[C@@]21N(C)C | 0.0 |
| C[C@H]1COC[C@H]2CCCC[C@]21N(C)C | 10.9 |
| C[C@H]1COC[C@@H]2CCCC[C@]21N(C)C | 13.8 |
| C[C@H]1COC[C@H]2CCCC[C@@]21N(C)C | 17.1 |

C18H27NO3 (±4 kJ/mol)

| isomer | relative enthalpy (kJ/mol) |
| --- | --- |
| CN[C@H](OC)C(C)(C)c1cccc2c1C[C@@H](C(=O)OC)CC2 | 0.0 |
| COC(=O)[C@H]1CCCC[C@H]1/C(=C/[C@H]1[C@H]2C[C@H]2C[C@@H]1C=O)CN | 89.3 |
| NC[C@H]1CCO[C@@H]2CCCOC[C@@]2(COc2ccccc2)C1 | 93.9 |
| O=C[C@H]1[C@H]2[C@@H](C[C@H]1NO)[C@@H]1CCC[C@]21CC(=O)C1CCCC1 | 172.7 |
| C#C[C@H]1C[C@@H](COC2(C=C)CCCCCC2)C[C@@H]([N+](=O)[O-])C1 | 438.4 |

C7H15NSi (±0.8 kJ/mol)

| isomer | relative enthalpy (kJ/mol) |
| --- | --- |
| CN(C)/C=C(/[SiH3])C1CC1 | 0.0 |
| CN(C)/C=C(\[SiH3])C1CC1 | 5.1 |

C12H13Cl (±1 kJ/mol)

| isomer | relative enthalpy (kJ/mol) |
| --- | --- |
| ClC/C=C/c1cccc(C2CC2)c1 | 0.0 |
| ClC/C=C\c1cccc(C2CC2)c1 | 2.8 |

C12H14N2 (±1 kJ/mol)

| isomer | relative enthalpy (kJ/mol) |
| --- | --- |
| N#Cc1ccc([C@H]2CC[C@@H](N)C2)cc1 | 0.0 |
| N#Cc1ccc([C@H]2CC[C@H](N)C2)cc1 | 3.0 |

C9H16O (±1.9 kJ/mol)

| isomer | relative enthalpy (kJ/mol) |
| --- | --- |
| CC(C)C1CCC(=O)CC1 | 0.0 |
| C[C@H]1CCC[C@H]2CCO[C@H]21 | 25.0 |
| C=C[C@H]1CC[C@@H](COC)C1 | 134.0 |
| CC(C)/C=C/[C@H](O)C1CC1 | 163.9 |
| C=CCCO/C=C/C(C)C | 170.5 |
| OC[C@H]1CC[C@@H]1C1CCC1 | 187.3 |
| CC[C@H]1[C@H]2CC[C@H]2[C@@H]1OC | 224.5 |
| COCCC=C=CC(C)C | 227.8 |